**Isomers of C9H16OSi (computed, gas phase, 298.15 K, ±2 kJ/mol)**

isomer: enthalpy above the lowest of these (kJ/mol)
- C=C([SiH3])CO/C=C/C1CCC1: 216.0
- C=C(/C=C/[Si](C)(C)C)[C@@H]1CO1: 70.2
- C[Si](C)(C)CC(=C=O)C1CC1: 26.8
- CC(=O)CC#CC[Si](C)(C)C: 0.0